Proton affinities (calculated, isolated molecules, 298.15 K, ±0.6 kcal/mol)

CC(=O)OC=Cc1cccc(C2CC2)c1

ion formed	atom	proton affinity (kcal/mol)
CC(=[OH+])OC=Cc1cccc(C2CC2)c1	O	199.3
CC(=O)[OH+]C=Cc1cccc(C2CC2)c1	O	183.9

CC(=O)Oc1cccc(C=CCC#N)c1

ion formed	atom	proton affinity (kcal/mol)
CC(=[OH+])Oc1cccc(C=CCC#N)c1	O	201.2
CC(=O)[OH+]c1cccc(C=CCC#N)c1	O	184.3

CC(=O)Oc1cccc(C=CCC(=O)O)c1

ion formed	atom	proton affinity (kcal/mol)
CC(=O)Oc1cccc(C=CCC(O)=[OH+])c1	O	213.2
CC(=[OH+])Oc1cccc(C=CCC(=O)O)c1	O	211.1
CC(=O)[OH+]c1cccc(C=CCC(=O)O)c1	O	184.0